# Reaction enthalpies from bond strengths, computed (gas phase, 298.15 K, bond dissociation enthalpies in kJ/mol, ±2 kJ/mol)

NCC(=O)c1cccc(Br)c1 + Br (hydrogen bromide) -> NCC(=O)Br + Brc1ccccc1 (bromobenzene); broken C-C in NCC(=O)c1cccc(Br)c1 406.0, Br-H in Br (hydrogen bromide) 364.7; formed C-Br in NCC(=O)Br 291.7, C-H in Brc1ccccc1 (bromobenzene) 471.9; ΔH 770.7 - 763.6 = 7.1 kJ/mol

CNC1CCCC1N + F (hydrogen fluoride) -> CF (fluoromethane) + NC1CCCC1N; broken C-N in CNC1CCCC1N 340.4, F-H in F (hydrogen fluoride) 570.3; formed C-F in CF (fluoromethane) 461.5, N-H in NC1CCCC1N 417.0; ΔH 910.7 - 878.5 = 32.2 kJ/mol

CC(=O)Oc1cccc(S(=O)(=O)NCN)c1 + ClCl (chlorine) -> CC(=O)Oc1ccc(Cl)c(S(=O)(=O)NCN)c1 + Cl (hydrogen chloride); broken C-H in CC(=O)Oc1cccc(S(=O)(=O)NCN)c1 484.6, Cl-Cl in ClCl (chlorine) 242.0; formed C-Cl in CC(=O)Oc1ccc(Cl)c(S(=O)(=O)NCN)c1 399.8, H-Cl in Cl (hydrogen chloride) 431.1; ΔH 726.6 - 830.9 = -104.3 kJ/mol

COCNC(=O)C(C[N+](=O)[O-])N(C)C + [H][H] (hydrogen) -> COC (dimethyl ether) + CN(C)C(C[N+](=O)[O-])C(N)=O; broken C-N in COCNC(=O)C(C[N+](=O)[O-])N(C)C 412.4, H-H in [H][H] (hydrogen) 435.4; formed C-H in COC (dimethyl ether) 402.0, N-H in CN(C)C(C[N+](=O)[O-])C(N)=O 484.1; ΔH 847.8 - 886.1 = -38.3 kJ/mol